## Geometry and vibrations (calculated, isolated molecules, Å, at the energy minimum)

### O=C(O[C@@H]1CC[C@@H]2CCS[C@@H]2N1)c1cc[nH]c1, C12H16N2O2S

Harmonic vibrations (cm^-1): 36, 38, 47, 86, 102, 146, 173, 190, 206, 220, 296, 312, 335, 390, 421, 469, 488, 517, 525, 546, 577, 621, 644, 660, 706, 725, 761, 771, 802, 830, 836, 847, 877, 883, 904, 908, 933, 955, 967, 982, 1002, 1033, 1052, 1077, 1082, 1094, 1104, 1143, 1154, 1158, 1167, 1183, 1195, 1217, 1240, 1255, 1276, 1300, 1311, 1329, 1339, 1351, 1361, 1377, 1392, 1401, 1409, 1442, 1470, 1473, 1490, 1492, 1501, 1504, 1536, 1596, 1774, 3022, 3035, 3037, 3045, 3060, 3063, 3063, 3080, 3094, 3108, 3126, 3265, 3282, 3284, 3500, 3687
Zero-point energy: 172.6 kcal/mol
Entropy at 298.15 K (vibrations below 60 cm^-1 counted as 60): 513.7 J/(mol K)
Rotational constants (GHz): 1.121, 0.182, 0.169

33
O=C(O[C@@H]1CC[C@@H]2CCS[C@@H]2N1)c1cc[nH]c1 C12H16N2O2S
O -2.72 -1.02 -0.14
C -1.78 -1.36 -0.81
O -0.51 -0.98 -0.55
C -0.33 -0.15 0.60
C -0.63 1.30 0.26
C -0.36 2.15 1.50
C 1.03 1.92 2.09
C 2.18 2.55 1.31
C 3.45 2.09 2.01
S 3.16 0.35 2.48
C 1.37 0.43 2.20
N 1.04 -0.37 1.02
C -1.85 -2.20 -2.00
C -3.05 -2.72 -2.58
C -2.68 -3.45 -3.67
N -1.31 -3.40 -3.77
C -0.80 -2.65 -2.77
H -1.00 -0.49 1.39
H 0.02 1.59 -0.57
H -1.66 1.40 -0.06
H -0.50 3.21 1.27
H -1.11 1.89 2.26
H 1.06 2.34 3.10
H 2.11 3.63 1.28
H 2.18 2.19 0.27
H 3.63 2.68 2.91
H 4.33 2.14 1.38
H 0.86 -0.02 3.05
H 1.67 -0.13 0.26
H -4.05 -2.55 -2.21
H -3.27 -4.01 -4.38
H -0.77 -3.86 -4.48
H 0.26 -2.49 -2.66

### O=C(O[C@@H]1CC[C@@H]2CCS[C@H]2N1)c1cc[nH]c1, C12H16N2O2S

Harmonic vibrations (cm^-1): 27, 43, 56, 84, 94, 140, 158, 211, 228, 246, 279, 320, 360, 397, 421, 450, 498, 509, 510, 533, 569, 621, 645, 691, 707, 723, 775, 788, 816, 834, 839, 847, 862, 877, 888, 904, 905, 963, 968, 977, 1002, 1018, 1060, 1067, 1092, 1094, 1117, 1120, 1153, 1166, 1176, 1183, 1212, 1213, 1256, 1270, 1287, 1292, 1319, 1334, 1349, 1358, 1368, 1388, 1398, 1411, 1422, 1428, 1470, 1481, 1490, 1498, 1502, 1506, 1532, 1603, 1753, 2982, 3016, 3035, 3042, 3056, 3069, 3084, 3095, 3111, 3115, 3129, 3264, 3281, 3283, 3545, 3686
Zero-point energy: 172.9 kcal/mol
Entropy at 298.15 K (vibrations below 60 cm^-1 counted as 60): 512.5 J/(mol K)
Rotational constants (GHz): 0.807, 0.223, 0.217

33
O=C(O[C@@H]1CC[C@@H]2CCS[C@H]2N1)c1cc[nH]c1 C12H16N2O2S
O 0.64 2.25 1.82
C -0.30 1.51 1.61
O -0.66 1.09 0.39
C 0.17 1.59 -0.71
C -0.60 1.22 -1.97
C -0.57 -0.28 -2.26
C 0.88 -0.74 -2.23
C 1.19 -2.21 -2.43
C 2.70 -2.34 -2.21
S 3.15 -1.14 -0.90
C 1.48 -0.39 -0.89
N 1.49 1.05 -0.71
C -1.18 0.97 2.66
C -2.30 0.11 2.52
C -2.79 -0.11 3.78
N -1.99 0.57 4.67
C -1.01 1.24 4.00
H 0.24 2.67 -0.58
H -0.13 1.76 -2.80
H -1.62 1.59 -1.87
H -1.03 -0.48 -3.22
H -1.14 -0.82 -1.49
H 1.44 -0.17 -2.98
H 0.90 -2.57 -3.42
H 0.64 -2.80 -1.69
H 3.24 -2.09 -3.11
H 2.99 -3.34 -1.89
H 0.90 -0.89 -0.10
H 1.97 1.33 0.13
H -2.70 -0.28 1.60
H -3.62 -0.70 4.12
H -2.12 0.59 5.66
H -0.28 1.84 4.50